Calculated positions (Å), relaxed molecules. Atoms in the order of the SMILES, hydrogens last

CC[C@@H](O)[C@H](C)O:

| atom | x (Å) | y (Å) | z (Å) |
| --- | --- | --- | --- |
| C1 | 1.826 | 1.648 | 0.871 |
| C2 | 0.493 | 1.184 | 0.303 |
| C3 | 0.546 | -0.252 | -0.173 |
| O4 | 0.767 | -1.078 | 0.959 |
| C5 | -0.711 | -0.695 | -0.911 |
| C6 | -1.980 | -0.579 | -0.091 |
| O7 | -0.453 | -2.057 | -1.263 |
| H8 | 2.120 | 1.020 | 1.709 |
| H9 | 2.610 | 1.592 | 0.116 |
| H10 | 1.766 | 2.679 | 1.218 |
| H11 | 0.199 | 1.820 | -0.536 |
| H12 | -0.283 | 1.269 | 1.064 |
| H13 | 1.381 | -0.366 | -0.876 |
| H14 | 0.698 | -1.985 | 0.645 |
| H15 | -0.797 | -0.095 | -1.824 |
| H16 | -1.864 | -1.098 | 0.858 |
| H17 | -2.221 | 0.464 | 0.106 |
| H18 | -2.821 | -1.013 | -0.633 |
| H19 | -1.277 | -2.462 | -1.539 |

CC#CCC(=O)C(=O)CC#CC:

| atom | x (Å) | y (Å) | z (Å) |
| --- | --- | --- | --- |
| C1 | 0.988 | 0.934 | -2.641 |
| C2 | 1.177 | 1.209 | -1.221 |
| C3 | 1.331 | 1.448 | -0.049 |
| C4 | 1.433 | 1.648 | 1.394 |
| C5 | 0.528 | 0.647 | 2.083 |
| O6 | 0.916 | -0.227 | 2.819 |
| C7 | -0.978 | 0.826 | 1.851 |
| O8 | -1.436 | 1.937 | 1.749 |
| C9 | -1.802 | -0.444 | 1.819 |
| C10 | -1.404 | -1.226 | 0.651 |
| C11 | -1.002 | -1.794 | -0.334 |
| C12 | -0.511 | -2.491 | -1.517 |
| H13 | 1.231 | 1.809 | -3.240 |
| H14 | 1.623 | 0.111 | -2.965 |
| H15 | -0.048 | 0.663 | -2.838 |
| H16 | 1.100 | 2.653 | 1.655 |
| H17 | 2.448 | 1.494 | 1.754 |
| H18 | -2.854 | -0.168 | 1.781 |
| H19 | -1.605 | -1.009 | 2.732 |
| H20 | 0.520 | -2.206 | -1.722 |
| H21 | -0.543 | -3.569 | -1.372 |
| H22 | -1.113 | -2.245 | -2.390 |

C=C[C@@H]1C=COC1:

| atom | x (Å) | y (Å) | z (Å) |
| --- | --- | --- | --- |
| C1 | 0.096 | -1.103 | -2.226 |
| C2 | -0.374 | -0.640 | -1.069 |
| C3 | 0.452 | 0.109 | -0.063 |
| C4 | 0.443 | -0.575 | 1.287 |
| C5 | -0.319 | 0.136 | 2.116 |
| O6 | -0.818 | 1.293 | 1.593 |
| C7 | -0.150 | 1.473 | 0.326 |
| H8 | -0.535 | -1.643 | -2.916 |
| H9 | 1.130 | -0.954 | -2.508 |
| H10 | -1.412 | -0.804 | -0.797 |
| H11 | 1.460 | 0.239 | -0.459 |
| H12 | 0.894 | -1.527 | 1.503 |
| H13 | -0.619 | -0.069 | 3.129 |
| H14 | -0.881 | 1.845 | -0.387 |
| H15 | 0.635 | 2.217 | 0.469 |

N[C@@H]1[C@@H]2[C@@H](c3ccccc3)[C@H]12:

| atom | x (Å) | y (Å) | z (Å) |
| --- | --- | --- | --- |
| N1 | -0.943 | 0.292 | 3.521 |
| C2 | -1.255 | 1.103 | 2.368 |
| C3 | -1.451 | 0.448 | 1.048 |
| C4 | -0.084 | -0.132 | 0.858 |
| C5 | 0.387 | -0.392 | -0.533 |
| C6 | 1.580 | 0.159 | -0.998 |
| C7 | 2.030 | -0.102 | -2.288 |
| C8 | 1.288 | -0.921 | -3.132 |
| C9 | 0.098 | -1.478 | -2.678 |
| C10 | -0.348 | -1.215 | -1.388 |
| C11 | -0.230 | 1.290 | 1.305 |
| H12 | -1.791 | -0.075 | 3.933 |
| H13 | -0.477 | 0.847 | 4.227 |
| H14 | -1.889 | 1.972 | 2.530 |
| H15 | -2.212 | 0.621 | 0.307 |
| H16 | 0.250 | -0.844 | 1.606 |
| H17 | 2.160 | 0.796 | -0.342 |
| H18 | 2.956 | 0.334 | -2.633 |
| H19 | 1.635 | -1.124 | -4.136 |
| H20 | -0.484 | -2.116 | -3.329 |
| H21 | -1.274 | -1.650 | -1.035 |
| H22 | 0.057 | 2.187 | 0.788 |